Geometry, computed (isolated molecules, Å, at the energy minimum):

45
C16H24ClN3O
N 0.9659 -3.3189 -0.9644
N 1.2417 -4.5353 -1.4886
N 0.4238 0.9246 0.7091
H -2.5754 0.4227 -1.6548
C 1.4941 1.2726 1.6380
C -0.9818 -0.6034 -0.6246
C 0.7055 -4.5264 -2.7083
C -1.2151 -1.3278 -3.1231
C -1.7405 0.6690 -1.0014
H -0.3352 4.2449 3.4989
H 2.8335 2.8926 1.9713
H -1.3126 -0.4143 -3.7046
C -0.6521 -2.4892 -3.9673
H -2.1575 1.1556 -0.1182
O 0.7601 -1.2881 0.8931
Cl 0.4939 -1.8462 -5.2269
C 0.1350 -0.3534 0.3985
C -0.2869 -1.1685 -1.8871
H 1.9228 1.2267 3.7293
C 0.8665 3.7258 1.7792
H 0.8070 -5.3962 -3.3340
H 1.2342 -3.0684 -0.0267
C -1.9517 -1.6101 -0.0043
H 0.6978 0.0696 3.2270
C 0.4465 3.5324 3.2330
H -1.1085 1.3803 -1.5374
C 0.2571 -2.5610 -1.8120
H 2.2138 2.8262 0.3296
H -1.4161 -3.0030 -4.5406
H 1.3031 3.7432 3.8804
H -0.9328 1.9154 2.8959
C -0.0265 2.1031 3.4800
H 2.3147 0.5856 1.4331
C 0.0620 -3.2977 -2.9521
H 1.2440 4.7361 1.6191
H -2.7234 -1.8932 -0.7191
H -0.1199 1.6609 0.3004
H -0.2988 1.9678 4.5271
H -2.4446 -1.1677 0.8622
H -0.0150 3.6287 1.1357
H -2.2082 -1.6296 -2.7850
H 0.5272 -0.4818 -2.1475
C 1.0465 1.0927 3.0890
H -1.4290 -2.5060 0.3195
C 1.9347 2.7098 1.3785
SMILES: CC(C)(C(=O)NC1CCCCC1)[C@@H]1C[C@@H](Cl)c2cn[nH]c21

26
C10H12O2S2
C -1.0846 -0.3477 1.1258
H -0.1103 0.0958 1.3129
C 1.9534 -2.8531 -1.9839
S -2.3680 0.6546 1.9355
C -1.3032 -0.5489 -0.3675
C -1.1462 3.4031 1.7608
H 2.7762 -3.4303 -2.3812
H -1.3485 0.4307 -0.8442
H -2.2601 -1.0452 -0.5327
C -0.3248 -2.7181 -1.2113
H -1.2750 -3.1974 -1.0117
H 0.6032 -4.5201 -1.9155
O 0.6653 2.2799 0.5930
C -0.1794 -1.3552 -0.9600
C 0.2831 3.1058 1.3769
H -1.3531 4.4471 1.5180
S -2.3861 2.4092 0.9134
O 1.1196 3.9186 2.0511
H 3.0544 -1.0101 -1.9398
C 1.0504 -0.7495 -1.2259
H 1.1710 0.3082 -1.0278
H -1.1403 -1.2996 1.6593
C 0.7333 -3.4644 -1.7217
H 2.0143 3.6855 1.7724
H -1.2534 3.2937 2.8388
C 2.1087 -1.4925 -1.7349
SMILES: O=C(O)CSSCCc1ccccc1

31
C12H15FO2S
H -1.1303 0.4442 1.4674
C 3.4811 1.1374 1.0809
C -0.4880 2.3865 0.7974
C -1.7786 -3.6250 -1.1865
C -0.7336 -1.8960 0.0793
H 1.2268 -0.1052 -0.2773
H 3.4065 0.3399 0.3474
O 2.0136 2.6377 2.6043
C -1.8958 -1.3741 -1.9535
H -0.7234 -3.9830 0.6369
S 1.8831 1.4940 1.7480
H -0.4806 2.7901 1.8083
C -1.3254 1.1231 0.6379
C 0.9175 1.9680 0.3227
F -2.0770 -4.9263 -1.3462
C -1.0423 -3.2402 -0.0790
H 1.4644 2.8010 -0.1178
H 1.0971 1.0022 -1.6347
H -2.2302 -0.6506 -2.6857
H -1.2458 1.0719 -1.5005
H 4.0822 0.8141 1.9275
C -0.8120 0.5090 -0.6700
O 1.3431 0.2701 2.2781
H -2.3950 1.3234 0.6037
H -0.1554 -1.5844 0.9411
H 3.8957 2.0430 0.6473
C 0.7101 0.7824 -0.6412
H -2.7862 -3.0600 -2.9810
C -1.1557 -0.9448 -0.8549
H -0.8512 3.1700 0.1312
C -2.2145 -2.7182 -2.1312
SMILES: CS(=O)(=O)[C@@H]1CC[C@H](c2ccc(F)cc2)C1